## Enthalpies of isomers, computed (gas phase, 298.15 K)

### C12H13N3OS (±3 kJ/mol)

isomer: ΔH relative to the lowest isomer listed (kJ/mol)
NCc1cccc(NC(=O)Nc2cccs2)c1: 0
CC(=O)Nc1nccn1CSc1ccccc1: 2
C=Cc1nc(CSc2ccccc2CO)n[nH]1: 100
O=C(Cn1cccc1)[C@H]1CNCc2ncsc21: 109

### C14H16O (±1 kJ/mol)

C=CC/C=C/[C@H](C=O)c1ccc(C)cc1: 0
C=CC/C=C\[C@H](C=O)c1ccc(C)cc1: 1

### C7H14O (±1.5 kJ/mol)

CCCC(=O)CCC: 0
CC(C)(C)/C=C/CO: 65
CC(C)/C=C/CCO: 68
C=COCC(C)(C)C: 79
CO/C=C/C(C)(C)C: 93
COC/C=C/C(C)C: 115

### C8H12ClN (±0.8 kJ/mol)

CN(C)[C@@H]1C=C[C@H](Cl)C=C1: 0
CN(C)[C@@H]1C=C[C@@H](Cl)C=C1: 0

### C8H9NO2 (±0.9 kJ/mol)

COc1ccccc1/C=N/O: 0
COc1ccccc1/C=N\O: 10

### C4H9NO4S2 (±0.9 kJ/mol)

CS(=O)(=O)/C=N/CS(C)(=O)=O: 0
CS(=O)(=O)/C=N\CS(C)(=O)=O: 4